**Enthalpies of homolysis (computed, gas phase, 298.15 K, some bonds left out, ±2 kJ/mol)**

**CSc1nncs1**

| bond | radicals formed | enthalpy of homolysis (kJ/mol) |
| --- | --- | --- |
| C-S | [CH3] + [S]c1nncs1 | 299 |
| C-S | C[S] + [c]1nncs1 | 375 |
| C-H | [CH2]Sc1nncs1 + [H] | 403 |
| C-H | CSc1nn[c]s1 + [H] | 475 |

**CSc1nnn(C#N)c1OC1CCN(C)CO1**

| bond | radicals formed | enthalpy of homolysis (kJ/mol) |
| --- | --- | --- |
| C-S | [CH3] + CN1CCC(Oc2c([S])nnn2C#N)OC1 | 277 |
| C-S | C[S] + CN1CCC(Oc2[c]nnn2C#N)OC1 | 393 |
| C-N | CSC1=C(OC2CCN(C)CO2)[N]N=N1 + [C]#N | 380 |
| C-O | CSc1[c]n(C#N)nn1 + CN1CCC([O])OC1 | 462 |
| C-O | CSc1nnn(C#N)c1[O] + CN1CC[CH]OC1 | 232 |
| C-N | CSc1nnn(C#N)c1OC1CC[N]CO1 + [CH3] | 338 |
| C-H | [CH2]Sc1nnn(C#N)c1OC1CCN(C)CO1 + [H] | 399 |
| C-H | CSc1nnn(C#N)c1O[C]1CCN(C)CO1 + [H] | 402 |
| C-H | CSc1nnn(C#N)c1OC1[CH]CN(C)CO1 + [H] | 429 |
| C-H | [CH2]N1CCC(Oc2c(SC)nnn2C#N)OC1 + [H] | 394 |
| C-H | CSc1nnn(C#N)c1OC1CCN(C)[CH]O1 + [H] | 393 |